Bonds broken and formed (computed, gas phase, 298.15 K, bond dissociation enthalpies in kJ/mol, machine-learned potential, ±1.8 kJ/mol):

C=CCOO + water (O) → allyl alcohol (C=CCO) + hydrogen peroxide (OO)
Broken: C-O in C=CCOO 230, O-H in water (O) 496
Formed: C-O in allyl alcohol (C=CCO) 331, O-H in hydrogen peroxide (OO) 364
ΔH = 726 - 695 = 31 kJ/mol

CC(=O)COO + hydrogen bromide (Br) → bromomethane (CBr) + O=CCOO
Broken: C-C in CC(=O)COO 358, Br-H in hydrogen bromide (Br) 365
Formed: C-Br in bromomethane (CBr) 294, C-H in O=CCOO 375
ΔH = 723 - 669 = 54 kJ/mol

CC(=O)NCOO + water (O) → methanol (CO) + O=CNCOO
Broken: C-C in CC(=O)NCOO 375, O-H in water (O) 496
Formed: C-O in methanol (CO) 384, C-H in O=CNCOO 396
ΔH = 871 - 780 = 91 kJ/mol